**Computed conformers (isolated molecules, atoms numbered as in the SMILES, hydrogens last, machine-learned potential, ±0.4 kJ/mol)**

c1cnnc(SCc2ccnnc2)c1

conformer	shape	relative energy (kJ/mol)
1	N4-C5-S6-C7 10°; C5-S6-C7-C8 74°; S6-C7-C8-C9 -110°	0.0
2	N4-C5-S6-C7 12°; C5-S6-C7-C8 72°; S6-C7-C8-C9 66°	3.2
3	N4-C5-S6-C7 -8°; C5-S6-C7-C8 -74°; S6-C7-C8-C9 -68°	3.2

CC(=O)SCCc1ccccc1

conformer	shape	relative energy (kJ/mol)
1	C1-C2-S4-C5 -178°; C2-S4-C5-C6 -80°; S4-C5-C6-C7 175°; C5-C6-C7-C8 -80°	0.0
2	C1-C2-S4-C5 -178°; C2-S4-C5-C6 -80°; S4-C5-C6-C7 175°; C5-C6-C7-C8 97°	0.2
3	C1-C2-S4-C5 178°; C2-S4-C5-C6 -79°; S4-C5-C6-C7 179°; C5-C6-C7-C8 -82°	0.7
4	C1-C2-S4-C5 -178°; C2-S4-C5-C6 -81°; S4-C5-C6-C7 -65°; C5-C6-C7-C8 102°	3.0
5	C1-C2-S4-C5 -180°; C2-S4-C5-C6 -81°; S4-C5-C6-C7 -63°; C5-C6-C7-C8 -73°	3.2

C(=C\[C@H]1C[C@H]2CC[C@H]3CCCO[C@@]32C1)/c1cn[nH]n1

conformer	shape	relative energy (kJ/mol)
1	C1-C2-C3-C4 125°; C2-C1-C15-C16 4°; C7 on C8 equatorial; C14 on C13 axial; C5 on C13 equatorial	0.0
2	C1-C2-C3-C4 -119°; C2-C1-C15-C16 4°; C7 on C8 equatorial; C14 on C13 axial; C5 on C13 equatorial	2.6
3	C1-C2-C3-C4 121°; C2-C1-C15-C16 178°; C7 on C8 equatorial; C14 on C13 axial; C5 on C13 equatorial	2.8
4	C1-C2-C3-C4 7°; C2-C1-C15-C16 4°; C7 on C8 equatorial; C14 on C13 axial; C5 on C13 equatorial	3.2
5	C1-C2-C3-C4 -121°; C2-C1-C15-C16 -179°; C7 on C8 equatorial; C14 on C13 axial; C5 on C13 equatorial	4.6